Computed positions (Å), relaxed molecules. Atoms in the order of the SMILES, hydrogens last

CN(C)c1cccnc1C(=O)N=[N+]=[N-]

C1: at (1.119, 1.852, 0.517)
N2: at (1.086, 0.389, 0.515)
C3: at (2.433, -0.152, 0.454)
C4: at (0.198, -0.143, -0.452)
C5: at (0.601, -0.655, -1.683)
C6: at (-0.352, -1.173, -2.550)
C7: at (-1.685, -1.171, -2.164)
N8: at (-2.091, -0.717, -0.976)
C9: at (-1.169, -0.221, -0.157)
C10: at (-1.692, 0.237, 1.172)
O11: at (-1.814, 1.389, 1.505)
N12: at (-2.056, -0.868, 1.980)
N13: at (-2.523, -0.502, 3.082)
N14: at (-2.950, -0.273, 4.094)
H15: at (0.114, 2.249, 0.599)
H16: at (1.591, 2.242, -0.395)
H17: at (1.700, 2.185, 1.376)
H18: at (2.966, 0.156, 1.351)
H19: at (3.004, 0.205, -0.414)
H20: at (2.395, -1.239, 0.429)
H21: at (1.645, -0.652, -1.962)
H22: at (-0.066, -1.574, -3.511)
H23: at (-2.454, -1.566, -2.813)

Double bonds: C10=O11, N12=N13, N13=N14
Aromatic bonds: C4:C5, C4:C9, C5:C6, C6:C7, C7:N8, N8:C9

CS(=O)(=O)OCCCC=O

C1: at (0.025, -2.572, 1.493)
S2: at (1.027, -1.254, 0.902)
O3: at (2.374, -1.693, 0.822)
O4: at (0.685, -0.073, 1.628)
O5: at (0.549, -1.103, -0.591)
C6: at (-0.688, -0.388, -0.867)
C7: at (-0.380, 0.881, -1.628)
C8: at (0.386, 1.904, -0.805)
C9: at (-0.410, 2.463, 0.342)
O10: at (-1.594, 2.278, 0.493)
H11: at (0.226, -3.454, 0.892)
H12: at (-1.020, -2.278, 1.431)
H13: at (0.304, -2.740, 2.529)
H14: at (-1.201, -0.167, 0.067)
H15: at (-1.287, -1.069, -1.465)
H16: at (0.188, 0.626, -2.523)
H17: at (-1.332, 1.307, -1.945)
H18: at (1.314, 1.491, -0.404)
H19: at (0.681, 2.754, -1.427)
H20: at (0.154, 3.088, 1.055)

Double bonds: S2=O3, S2=O4, C9=O10